## Isomers, calculated (gas phase, 298.15 K, ±0.3 kcal/mol)

### C12H20

isomer	ΔH relative to the lowest isomer listed (kcal/mol)
C=C[C@@H](CC)C[C@@H](C=C)C1CC1	0.5
C=C[C@@H](CC)C[C@H](C=C)C1CC1	0.0

### C18H25BrClNO2

isomer	ΔH relative to the lowest isomer listed (kcal/mol)
CC(C)[C@@H]1CC[C@@H]2Cc3c(CO)ncc(CO)c3[C@H]2C[C@]1(Cl)Br	0.8
CC(C)[C@@H]1CC[C@@H]2Cc3c(CO)ncc(CO)c3[C@@H]2C[C@]1(Cl)Br	0.5
CC(C)[C@@H]1CC[C@@H]2Cc3c(CO)ncc(CO)c3[C@H]2C[C@@]1(Cl)Br	0.4
CC(C)[C@@H]1CC[C@@H]2Cc3c(CO)ncc(CO)c3[C@@H]2C[C@@]1(Cl)Br	0.0